**Bonds broken and formed, calculated (gas phase, 298.15 K, bond dissociation enthalpies in kJ/mol, machine-learned potential, ±2 kJ/mol)**

CCC(C)CCO + chloromethane (CCl) -> ethane (CC) + CC(CCl)CCO
Broken: C-C in CCC(C)CCO 370.4, C-Cl in chloromethane (CCl) 349.7
Formed: C-C in ethane (CC) 376.5, C-Cl in CC(CCl)CCO 359.7
ΔH = 720.1 - 736.2 = -16.1 kJ/mol